Computed positions (Å), a relaxed molecule. Atoms in the order of the SMILES, hydrogens last

atom  x (Å)   y (Å)   z (Å)
O1    -0.764  1.031   0.314
C2    0.351   0.669   0.042
C3    0.764   -0.356  -0.923
C4    -0.086  -1.102  -1.648
C5    -1.547  -1.077  -1.646
C6    -2.258  -2.391  -1.899
C7    -2.244  -1.349  -2.964
O8    1.464   1.213   0.630
C9    1.210   2.186   1.607
O10   0.937   1.590   2.865
C11   2.012   1.293   3.617
F12   1.587   0.742   4.736
F13   2.724   2.383   3.928
F14   2.850   0.449   3.016
H15   1.828   -0.497  -1.027
H16   0.360   -1.825  -2.324
H17   -2.021  -0.383  -0.975
H18   -3.174  -2.557  -1.355
H19   -1.641  -3.266  -2.039
H20   -3.149  -0.796  -3.155
H21   -1.617  -1.517  -3.827
H22   0.321   2.755   1.362
H23   2.099   2.806   1.663

Bonds of each atom but hydrogen, with their lengths:
O1: C2 1.203
C2: O1 1.203, C3 1.467, O8 1.371
C3: C2 1.467, C4 1.343, H15 1.078
C4: C3 1.343, C5 1.461, H16 1.086
C5: C4 1.461, C6 1.515, C7 1.516, H17 1.075
C6: C5 1.515, C7 1.490, H18 1.078, H19 1.080
C7: C5 1.516, C6 1.490, H20 1.078, H21 1.080
O8: C2 1.371, C9 1.402
C9: O8 1.402, O10 1.419, H22 1.084, H23 1.085
O10: C9 1.419, C11 1.345
C11: O10 1.345, F12 1.318, F13 1.339, F14 1.333
F12: C11 1.318
F13: C11 1.339
F14: C11 1.333

Double bonds: O1=C2, C3=C4

SMILES: O=C(/C=C\C1CC1)OCOC(F)(F)F